**Bonds broken and formed (computed, gas phase, 298.15 K, bond dissociation enthalpies in kcal/mol, from a machine-learned potential, ±0.6 kcal/mol)**

CN(C)c1nc(C(F)(F)F)cs1 + N → NC(F)(F)F + CN(C)c1nccs1: ΔH 0.9 kcal/mol
  broken: C-C in CN(C)c1nc(C(F)(F)F)cs1 111.7, N-H in N 107.2
  formed: C-N in NC(F)(F)F 104.3, C-H in CN(C)c1nccs1 113.7